Calculated vibrations of CO[C@H]1C[C@@H]2CCNCS[C@H]2CC[C@H]1OC[C@H]1C[C@]1(OC)[N+](=O)[O-], C16H28N2O5S (gas phase, harmonic):

Vibrational wavenumbers, cm⁻¹: 14, 23, 30, 50, 54, 73, 80, 98, 109, 124, 136, 158, 169, 177, 190, 195, 198, 239, 250, 258, 274, 309, 310, 337, 342, 356, 363, 374, 394, 409, 426, 463, 483, 496, 512, 527, 555, 560, 594, 606, 663, 686, 723, 726, 764, 776, 808, 838, 843, 856, 873, 903, 907, 916, 938, 954, 970, 1002, 1008, 1014, 1020, 1024, 1039, 1065, 1075, 1094, 1098, 1109, 1111, 1116, 1126, 1137, 1154, 1169, 1183, 1183, 1187, 1190, 1191, 1198, 1209, 1223, 1232, 1239, 1247, 1273, 1276, 1302, 1311, 1319, 1331, 1334, 1347, 1354, 1356, 1376, 1379, 1388, 1388, 1394, 1395, 1402, 1407, 1412, 1426, 1442, 1471, 1472, 1477, 1482, 1484, 1492, 1493, 1498, 1503, 1505, 1508, 1510, 1515, 1517, 1523, 1608, 2967, 2999, 3010, 3014, 3025, 3032, 3036, 3040, 3049, 3052, 3053, 3054, 3056, 3059, 3068, 3076, 3080, 3094, 3105, 3111, 3113, 3122, 3128, 3144, 3159, 3188, 3253, 3541
Zero-point energy: 1175 kJ/mol
Entropy at 298.15 K (vibrations below 60 cm^-1 counted as 60): 689.8 J/(mol K)
Rotational constants (GHz): 0.463, 0.104, 0.096